Calculated enthalpies of homolysis of NC(=O)C1CC(C(N)=O)C(=O)O1 (isolated molecules, 298.15 K, ±2 kJ/mol)

bond: radicals formed | enthalpy of homolysis (kJ/mol)
- N-H: [NH]C(=O)C1CC(C(N)=O)OC1=O + [H] | 481
- N-H: [NH]C(=O)C1CC(C(N)=O)C(=O)O1 + [H] | 480
- C-N: NC(=O)C1CC([C]=O)C(=O)O1 + [NH2] | 436
- C-N: [NH2] + NC(=O)C1CC([C]=O)OC1=O | 429
- C-H: NC(=O)C1[CH]C(C(N)=O)C(=O)O1 + [H] | 420
- C-H: NC(=O)[C]1CC(C(N)=O)C(=O)O1 + [H] | 382
- C-H: NC(=O)[C]1CC(C(N)=O)OC1=O + [H] | 375
- C-C: N[C]=O + NC(=O)C1C[CH]OC1=O | 360
- C-C: NC(=O)C1C[CH]C(=O)O1 + N[C]=O | 346